## Calculated conformers (gas phase, atoms numbered as in the SMILES, hydrogens last, ±0.4 kJ/mol)

### C=C(C)[C@H](CN)Cc1ccc(C(F)(F)F)cc1

conformer: shape, relative energy (kJ/mol)
1: C1-C2-C4-C5 104°; C2-C4-C5-N6 -68°; C4-C5-N6-H26 63°; C2-C4-C7-C8 -173°; C4-C7-C8-C9 80°, 0.00
2: C1-C2-C4-C5 -122°; C2-C4-C5-N6 57°; C4-C5-N6-H26 -54°; C2-C4-C7-C8 -62°; C4-C7-C8-C9 -79°, 2.70
3: C1-C2-C4-C5 -120°; C2-C4-C5-N6 62°; C4-C5-N6-H26 -176°; C2-C4-C7-C8 -61°; C4-C7-C8-C9 -74°, 2.80
4: C1-C2-C4-C5 -110°; C2-C4-C5-N6 62°; C4-C5-N6-H26 -60°; C2-C4-C7-C8 -170°; C4-C7-C8-C9 71°, 3.60
5: C1-C2-C4-C5 -133°; C2-C4-C5-N6 51°; C4-C5-N6-H26 173°; C2-C4-C7-C8 -64°; C4-C7-C8-C9 -81°, 5.33

### O=C[C@H](/C=C\C(=O)O)C1CCC1

1: O1-C2-C3-C4 6°; C2-C3-C4-C5 138°; C4-C5-C6-O7 7°; C5-C6-O8-H17 -180°; C2-C3-C9-C10 -171°, 0.00
2: O1-C2-C3-C4 116°; C2-C3-C4-C5 88°; C4-C5-C6-O7 -11°; C5-C6-O8-H17 180°; C2-C3-C9-C10 -173°, 0.61
3: O1-C2-C3-C4 22°; C2-C3-C4-C5 152°; C4-C5-C6-O7 8°; C5-C6-O8-H17 -180°; C2-C3-C9-C10 61°, 4.43
4: O1-C2-C3-C4 117°; C2-C3-C4-C5 88°; C4-C5-C6-O7 171°; C5-C6-O8-H17 180°; C2-C3-C9-C10 -174°, 8.15

### CCO[C@H]1[C@H]([N+](=O)[O-])S[C@H]2CSCN[C@]2(SCC(=O)O)[C@@H]1/C=N/O

1: C1-C2-O3-C4 178°; C2-O3-C4-C5 149°; C4-C5-N6-O7 130°; N14-C15-S16-C17 -35°; C15-S16-C17-C18 -67°, 0.00
2: C1-C2-O3-C4 -179°; C2-O3-C4-C5 83°; C4-C5-N6-O7 71°; N14-C15-S16-C17 -62°; C15-S16-C17-C18 71°; O3 on C4 axial; N6 on C5 axial; C11 on C10 equatorial; N14 on C15 equatorial; S16 on C15 axial; C22 on C21 axial; S9 on C10 equatorial; S16 on C15 axial; C21 on C15 equatorial, 5.17
3: C1-C2-O3-C4 -82°; C2-O3-C4-C5 139°; C4-C5-N6-O7 128°; N14-C15-S16-C17 -76°; C15-S16-C17-C18 76°; hydrogen bond N14-H···N23 2.04 Å, 7.77
4: C1-C2-O3-C4 74°; C2-O3-C4-C5 117°; C4-C5-N6-O7 136°; N14-C15-S16-C17 -77°; C15-S16-C17-C18 76°; hydrogen bond N14-H···N23 2.03 Å, 8.96